Electron affinities of radicals (calculated, isolated molecules, 298.15 K, machine-learned potential, ±0.02 eV):

radical: anion; electron affinity (eV)
C1CSC2OC[N]C2C1: C1CSC2OC[N-]C2C1; 1.352